**Calculated bond strengths of C=CCSc1nnsn1 (isolated molecules, 298.15 K, from a machine-learned potential, ±0.02 eV)**

| bond | radicals formed | bond dissociation enthalpy (eV) |
| --- | --- | --- |
| C-S | allyl radical, [CH2]C=C + [S]c1nnsn1 | 2.625 |
| C-H | C=C[CH]Sc1nnsn1 + hydrogen atom, [H] | 3.605 |
| C-S | C=CC[S] + [c]1nnsn1 | 4.026 |
| C-C | vinyl radical, [CH]=C + [CH2]Sc1nnsn1 | 4.106 |
| C-H | C=[C]CSc1nnsn1 + hydrogen atom, [H] | 4.691 |
| C-H | [CH]=CCSc1nnsn1 + hydrogen atom, [H] | 4.852 |